A molecule relaxed and distorted, calculated positions (Å). Atoms in the order of the SMILES, hydrogens last

C=C(CO)CO/C=C\CC#N:

4.166 eV higher:
22
positions
C -1.561 0.586 2.568
C -1.176 -0.141 1.423
C -1.989 -0.296 0.213
O -1.989 -1.694 -0.317
C 0.233 -0.849 1.339
O 1.032 -0.510 0.249
C 1.347 0.781 0.261
C 1.725 1.250 -0.983
C 1.834 0.336 -2.248
C 0.605 -0.424 -2.413
N -0.331 -0.933 -2.717
H -2.541 0.856 2.441
H -0.896 0.838 3.406
H -1.416 0.365 -0.830
H -2.871 0.029 0.327
H -1.419 -1.656 -0.968
H 0.129 -1.885 1.402
H 0.723 -0.529 2.452
H 1.245 1.534 0.998
H 2.124 2.364 -1.179
H 2.780 -0.587 -2.014
H 2.245 0.785 -3.231

Relaxed:
22
positions
C -1.553 0.579 2.459
C -1.099 -0.128 1.424
C -1.889 -0.295 0.155
O -1.912 -1.651 -0.252
C 0.237 -0.804 1.472
O 1.029 -0.524 0.310
C 1.355 0.775 0.132
C 1.801 1.196 -1.052
C 1.926 0.266 -2.233
C 0.673 -0.445 -2.511
N -0.323 -0.995 -2.712
H -2.542 1.015 2.447
H -0.951 0.730 3.345
H -1.447 0.325 -0.628
H -2.910 0.057 0.322
H -1.521 -1.695 -1.131
H 0.112 -1.883 1.456
H 0.785 -0.513 2.372
H 1.241 1.433 0.984
H 2.094 2.228 -1.167
H 2.695 -0.489 -2.064
H 2.201 0.818 -3.129